A relaxed molecule, computed positions (bohr). Atoms in the order of the SMILES, hydrogens last

COCCC(=O)N(C)C

atom,x (bohr),y (bohr),z (bohr)
C1,-7.297,0.675,1.969
O2,-5.158,-0.644,1.099
C3,-3.048,0.976,0.875
C4,-0.864,-0.604,-0.064
C5,1.506,0.979,-0.343
O6,1.483,3.241,0.127
N7,3.629,-0.223,-1.172
C8,5.981,1.173,-1.241
C9,3.845,-2.940,-1.373
H10,-8.835,-0.675,2.127
H11,-6.946,1.527,3.821
H12,-7.839,2.174,0.651
H13,-3.451,2.520,-0.440
H14,-2.591,1.830,2.702
H15,-1.365,-1.459,-1.873
H16,-0.537,-2.155,1.254
H17,7.036,0.653,-2.930
H18,5.559,3.175,-1.266
H19,7.140,0.753,0.416
H20,5.147,-3.394,-2.901
H21,4.578,-3.780,0.368
H22,2.036,-3.797,-1.807